## Conformers of COC(=O)CO[C@H](C)Oc1conn1, computed (gas phase, atoms numbered as in the SMILES, hydrogens last, ±0.004 eV)

{"conformer": "1", "shape": "C1-O2-C3-O4 -3°; O2-C3-C5-O6 -176°; C3-C5-O6-C7 67°; C5-O6-C7-C8 -176°; O6-C7-O9-C10 -116°", "delta_e_ev": 0.000}
{"conformer": "2", "shape": "C1-O2-C3-O4 -2°; O2-C3-C5-O6 166°; C3-C5-O6-C7 152°; C5-O6-C7-C8 58°; O6-C7-O9-C10 -63°", "delta_e_ev": 0.023}
{"conformer": "3", "shape": "C1-O2-C3-O4 -5°; O2-C3-C5-O6 -50°; C3-C5-O6-C7 -78°; C5-O6-C7-C8 -178°; O6-C7-O9-C10 -138°", "delta_e_ev": 0.043}
{"conformer": "4", "shape": "C1-O2-C3-O4 -1°; O2-C3-C5-O6 -178°; C3-C5-O6-C7 -97°; C5-O6-C7-C8 57°; O6-C7-O9-C10 -63°", "delta_e_ev": 0.048}
{"conformer": "5", "shape": "C1-O2-C3-O4 0°; O2-C3-C5-O6 176°; C3-C5-O6-C7 76°; C5-O6-C7-C8 -168°; O6-C7-O9-C10 -158°", "delta_e_ev": 0.051}